Reaction enthalpies from bond strengths, calculated (isolated molecules, 298.15 K, bond dissociation enthalpies in kcal/mol, ±0.6 kcal/mol):

COC(=O)c1cccc(OCN)c1 + O -> NCOc1cccc(O)c1 + COC=O
Broken: C-C in COC(=O)c1cccc(OCN)c1 107.9, O-H in O 118.6
Formed: C-O in NCOc1cccc(O)c1 111.5, C-H in COC=O 99.4
ΔH = 226.5 - 210.9 = 15.6 kcal/mol

COC(=O)c1cccc(OCSC)c1 + OO -> CSCOO + COC(=O)c1cccc(O)c1
Broken: O-C in COC(=O)c1cccc(OCSC)c1 100.0, O-O in OO 50.1
Formed: O-O in CSCOO 43.8, C-O in COC(=O)c1cccc(O)c1 111.9
ΔH = 150.1 - 155.7 = -5.6 kcal/mol

COCOc1cccc(C(C)=O)c1 + [H][H] -> CC(=O)c1cccc(OCO)c1 + C
Broken: O-C in COCOc1cccc(C(C)=O)c1 84.0, H-H in [H][H] 104.1
Formed: O-H in CC(=O)c1cccc(OCO)c1 105.6, C-H in C 104.7
ΔH = 188.1 - 210.3 = -22.2 kcal/mol

COCOc1cccc(C(C)C)c1 + Cl -> CC(C)c1cccc(Cl)c1 + COCO
Broken: C-O in COCOc1cccc(C(C)C)c1 100.5, Cl-H in Cl 103.0
Formed: C-Cl in CC(C)c1cccc(Cl)c1 97.0, O-H in COCO 105.0
ΔH = 203.5 - 202.0 = 1.5 kcal/mol